Electron affinities of radicals (calculated, gas phase, 298.15 K, ±0.03 eV)

radical: anion, electron affinity (eV)
[NH]C(=O)CC=CC(=O)CCc1ccccc1: [NH-]C(=O)CC=CC(=O)CCc1ccccc1, 3.412
NC(=O)[CH]C=CC(=O)CCc1ccccc1: NC(=O)[CH-]C=CC(=O)CCc1ccccc1, 2.595
NC(=O)CC=CC(=O)[CH]Cc1ccccc1: NC(=O)CC=CC(=O)[CH-]Cc1ccccc1, 2.734